**Conformers, calculated (gas phase, atoms numbered as in the SMILES, hydrogens last, from a machine-learned potential, ±0.1 kcal/mol)**

**CC(=O)CNC(=O)C(N)N**

conformer: shape | energy above the lowest (kcal/mol)
1: C1-C2-C4-N5 180°; C2-C4-N5-C6 179°; C4-N5-C6-O7 0°; N5-C6-C8-N9 22°; C6-C8-N9-H18 -160° | 0.00
2: C1-C2-C4-N5 -169°; C2-C4-N5-C6 71°; C4-N5-C6-O7 19°; N5-C6-C8-N9 99°; C6-C8-N9-H18 -50° | 1.13
3: C1-C2-C4-N5 -178°; C2-C4-N5-C6 171°; C4-N5-C6-O7 0°; N5-C6-C8-N9 25°; C6-C8-N9-H18 70° | 1.23
4: C1-C2-C4-N5 -178°; C2-C4-N5-C6 -174°; C4-N5-C6-O7 -3°; N5-C6-C8-N9 25°; C6-C8-N9-H18 -173° | 1.26
5: C1-C2-C4-N5 -178°; C2-C4-N5-C6 179°; C4-N5-C6-O7 -2°; N5-C6-C8-N9 18°; C6-C8-N9-H18 74° | 1.38

**CC(=O)CNC(=O)[C@@H](N)NC(C)=O**

1: C1-C2-C4-N5 177°; C2-C4-N5-C6 -176°; C4-N5-C6-O7 -2°; N5-C6-C8-N9 33°; C6-C8-N9-H21 71° | 0.00
2: C1-C2-C4-N5 171°; C2-C4-N5-C6 -82°; C4-N5-C6-O7 -12°; N5-C6-C8-N9 28°; C6-C8-N9-H21 -172° | 1.06
3: C1-C2-C4-N5 -167°; C2-C4-N5-C6 71°; C4-N5-C6-O7 9°; N5-C6-C8-N9 -176°; C6-C8-N9-H21 -127°; hydrogen bond N5-H···O13 1.93 Å; hydrogen bond N9-H···O7 2.09 Å | 1.79
4: C1-C2-C4-N5 -26°; C2-C4-N5-C6 94°; C4-N5-C6-O7 -4°; N5-C6-C8-N9 180°; C6-C8-N9-H21 -125°; hydrogen bond N5-H···O13 1.90 Å; hydrogen bond N9-H···O7 2.09 Å | 1.93
5: C1-C2-C4-N5 179°; C2-C4-N5-C6 -164°; C4-N5-C6-O7 -2°; N5-C6-C8-N9 -148°; C6-C8-N9-H21 -29°; hydrogen bond N9-H···O7 2.18 Å | 3.78

**CC(=O)CNC(=O)[C@@H](N)c1ccncc1**

1: C1-C2-C4-N5 -177°; C2-C4-N5-C6 177°; C4-N5-C6-O7 3°; N5-C6-C8-N9 -23°; C6-C8-N9-H23 -70° | 0.00
2: C1-C2-C4-N5 -180°; C2-C4-N5-C6 171°; C4-N5-C6-O7 5°; N5-C6-C8-N9 -24°; C6-C8-N9-H23 -70° | 0.04
3: C1-C2-C4-N5 -35°; C2-C4-N5-C6 91°; C4-N5-C6-O7 4°; N5-C6-C8-N9 -26°; C6-C8-N9-H23 -72° | 0.77
4: C1-C2-C4-N5 179°; C2-C4-N5-C6 -179°; C4-N5-C6-O7 -3°; N5-C6-C8-N9 149°; C6-C8-N9-H23 34° | 1.23

**CC(=O)CNC(=O)CN**

1: C1-C2-C4-N5 -178°; C2-C4-N5-C6 -174°; C4-N5-C6-O7 -3°; N5-C6-C8-N9 12°; C6-C8-N9-H18 -155° | 0.00
2: C1-C2-C4-N5 -172°; C2-C4-N5-C6 86°; C4-N5-C6-O7 15°; N5-C6-C8-N9 24°; C6-C8-N9-H18 79°; hydrogen bond N5-H···N9 2.15 Å | 0.38
3: C1-C2-C4-N5 -168°; C2-C4-N5-C6 77°; C4-N5-C6-O7 14°; N5-C6-C8-N9 -10°; C6-C8-N9-H18 -87° | 0.77
4: C1-C2-C4-N5 -31°; C2-C4-N5-C6 93°; C4-N5-C6-O7 -1°; N5-C6-C8-N9 -14°; C6-C8-N9-H18 154° | 1.00
5: C1-C2-C4-N5 179°; C2-C4-N5-C6 179°; C4-N5-C6-O7 1°; N5-C6-C8-N9 180°; C6-C8-N9-H18 56° | 1.07